A distorted molecule: calculated positions (Å), displacements from the relaxed shape (Å), forces (kJ/mol/Å, ±0.9) and work on the way back, half of force times distance (kJ/mol); atoms in the order of the SMILES, hydrogens last

**O=CCSCc1ccccc1**

Positions:
O1 -2.600 -1.680 1.106
C2 -3.005 -1.186 0.029
C3 -2.099 -0.539 -0.990
S4 -2.164 1.234 -0.909
C5 -1.123 1.303 0.559
C6 0.402 0.806 0.301
C7 0.858 -0.548 0.959
C8 1.895 -1.104 0.727
C9 2.973 -0.368 -0.115
C10 2.505 0.728 -0.643
C11 1.343 1.413 -0.462
H12 -4.158 -0.940 -0.044
H13 -2.507 -0.767 -2.015
H14 -1.144 -0.910 -1.090
H15 -1.405 0.753 1.409
H16 -0.927 2.424 0.854
H17 -0.071 -1.091 1.641
H18 2.239 -1.960 1.131
H19 4.097 -0.834 -0.194
H20 3.374 1.205 -1.179
H21 0.987 2.265 -0.874

Displacements:
O1 -0.080 -0.054 0.062
C2 -0.029 -0.090 -0.028
C3 0.036 0.069 0.095
S4 -0.153 0.045 0.002
C5 -0.174 0.032 -0.004
C6 -0.013 0.122 -0.049
C7 0.111 -0.008 0.033
C8 -0.118 -0.016 -0.003
C9 0.021 0.050 -0.073
C10 -0.117 -0.075 -0.018
C11 -0.018 0.065 -0.030
H12 -0.104 -0.064 -0.021
H13 0.122 0.014 0.025
H14 0.002 0.153 -0.014
H15 0.052 -0.031 0.015
H16 -0.037 0.086 0.074
H17 -0.080 -0.023 0.125
H18 -0.022 0.078 -0.051
H19 0.162 0.006 -0.004
H20 0.024 -0.126 0.047
H21 -0.115 -0.029 0.017

Forces:
O1 -76.1 79.9 -277.7
C2 -55.1 39.5 321.5
C3 -297.9 -57.9 -231.6
S4 30.8 -3.8 98.6
C5 433.0 271.9 -62.3
C6 -96.0 -298.6 194.0
C7 -1446.1 588.3 267.1
C8 1187.8 -148.9 -413.6
C9 -27.5 -518.4 294.3
C10 527.4 316.4 -297.5
C11 -265.4 -204.9 182.7
H12 188.7 -59.0 -33.2
H13 -9.2 16.6 80.6
H14 221.1 -70.9 65.6
H15 -111.0 -60.0 88.5
H16 -93.4 -190.5 -48.9
H17 268.5 148.4 -184.1
H18 55.8 -282.2 135.0
H19 -309.4 139.7 -3.9
H20 -129.3 26.7 0.0
H21 3.5 267.6 -175.5

Work:
O1 7.7
C2 5.5
C3 18.4
S4 2.3
C5 33.2
C6 22.3
C7 78.2
C8 68.3
C9 24.0
C10 40.0
C11 7.0
H12 7.6
H13 -0.6
H14 5.7
H15 1.3
H16 8.3
H17 24.0
H18 15.1
H19 24.6
H20 3.2
H21 5.6

Sum of the work: 401.7 kJ/mol. Energy above the relaxed shape: 408.5 kJ/mol